Reaction enthalpies from bond strengths, calculated (isolated molecules, 298.15 K, bond dissociation enthalpies in kcal/mol, ±0.5 kcal/mol):

CN(CC#N)C(=O)CO + chloromethane, CCl -> COCC(=O)N(C)CC#N + hydrogen chloride, Cl; broken O-H in CN(CC#N)C(=O)CO 109.6, C-Cl in chloromethane, CCl 83.6; formed O-C in COCC(=O)N(C)CC#N 84.7, H-Cl in hydrogen chloride, Cl 103.0; ΔH 193.2 - 187.7 = 5.5 kcal/mol

CN(CC#N)C(=O)CS + hydrogen bromide, Br -> SCBr + CN(C=O)CC#N; broken C-C in CN(CC#N)C(=O)CS 79.4, Br-H in hydrogen bromide, Br 87.2; formed C-Br in SCBr 62.3, C-H in CN(C=O)CC#N 95.3; ΔH 166.6 - 157.6 = 9.0 kcal/mol

CN(CC=O)C(=O)CS + hydrogen sulfide, S -> O=C(S)CS + CNCC=O; broken C-N in CN(CC=O)C(=O)CS 91.4, S-H in hydrogen sulfide, S 90.9; formed C-S in O=C(S)CS 73.5, N-H in CNCC=O 95.1; ΔH 182.3 - 168.6 = 13.7 kcal/mol